# Electron affinities of radicals, calculated (gas phase, 298.15 K, from a machine-learned potential, ±3 kJ/mol)

radical: anion, electron affinity (kJ/mol)
C=C(C#N)c1cncc2nc(C[O])ccc12: C=C(C#N)c1cncc2nc(C[O-])ccc12, 251
C=C(C(=O)[N]c1ccno1)c1cccc(Cl)c1: C=C(C(=O)[N-]c1ccno1)c1cccc(Cl)c1, 334